Calculated enthalpies of homolysis (isolated molecules, 298.15 K, machine-learned potential, ±2 kJ/mol)

**CSc1ncc(F)cn1**

bond: radicals formed | enthalpy of homolysis (kJ/mol)
- C-S: [CH3] + Fc1cnc([S])nc1 | 323.4
- C-S: C[S] + Fc1cn[c]nc1 | 363.8
- C-H: [CH2]Sc1ncc(F)cn1 + [H] | 397.6
- C-H: CSc1n[c]c(F)cn1 + [H] | 449.2
- C-F: CSc1nc[c]cn1 + [F] | 522.4

**CSc1ncc(N)cn1**

- C-S: [CH3] + Nc1cnc([S])nc1 | 312.0
- C-S: C[S] + Nc1cn[c]nc1 | 361.1
- N-H: CSc1ncc([NH])cn1 + [H] | 372.8
- C-H: [CH2]Sc1ncc(N)cn1 + [H] | 395.5
- C-N: CSc1nc[c]cn1 + [NH2] | 437.8
- C-H: CSc1n[c]c(N)cn1 + [H] | 442.2

**Cc1cnc(Br)nc1**

- C-Br: Cc1cn[c]nc1 + [Br] | 326.2
- C-H: [CH2]c1cnc(Br)nc1 + [H] | 378.7
- C-C: [CH3] + Brc1nc[c]cn1 | 444.8
- C-H: Cc1[c]nc(Br)nc1 + [H] | 447.2

**Cc1cnc(C#N)nc1**

- C-H: [CH2]c1cnc(C#N)nc1 + [H] | 376.4
- C-C: [CH3] + N#Cc1nc[c]cn1 | 446.5
- C-H: Cc1[c]nc(C#N)nc1 + [H] | 448.9
- C-C: Cc1cn[c]nc1 + [C]#N | 525.8

**Cc1cnc(C=O)nc1**

- C-H: [CH2]c1cnc(C=O)nc1 + [H] | 374.9
- C-H: Cc1cnc([C]=O)nc1 + [H] | 383.8
- C-C: Cc1cn[c]nc1 + [CH]=O | 384.4
- C-C: [CH3] + O=Cc1nc[c]cn1 | 444.0
- C-H: Cc1[c]nc(C=O)nc1 + [H] | 444.2

**Cc1cnc(CN)nc1**

- C-N: [CH2]c1ncc(C)cn1 + [NH2] | 317.6
- C-H: Cc1cnc([CH]N)nc1 + [H] | 320.3
- C-H: [CH2]c1cnc(CN)nc1 + [H] | 378.0
- C-C: Cc1cn[c]nc1 + [CH2]N | 397.0
- N-H: Cc1cnc(C[NH])nc1 + [H] | 417.6
- C-C: [CH3] + NCc1nc[c]cn1 | 441.3
- C-H: Cc1[c]nc(CN)nc1 + [H] | 441.7

**Cc1cnc(CO)nc1**

- C-H: Cc1cnc([CH]O)nc1 + [H] | 336.0
- C-O: [CH2]c1ncc(C)cn1 + [OH] | 358.3
- C-H: [CH2]c1cnc(CO)nc1 + [H] | 379.1
- C-C: Cc1cn[c]nc1 + [CH2]O | 419.9
- C-C: [CH3] + OCc1nc[c]cn1 | 443.7
- C-H: Cc1[c]nc(CO)nc1 + [H] | 444.3
- O-H: Cc1cnc(C[O])nc1 + [H] | 456.7

**Cc1cnc(Cl)nc1**

- C-H: [CH2]c1cnc(Cl)nc1 + [H] | 378.6
- C-Cl: Cc1cn[c]nc1 + [Cl] | 391.9
- C-C: [CH3] + Clc1nc[c]cn1 | 445.5
- C-H: Cc1[c]nc(Cl)nc1 + [H] | 447.4